## Calculated conformers of C[C@]12CCC[C@@H]1[C@H]1OCC[C@H]1CC2 (gas phase, atoms numbered as in the SMILES, hydrogens last, machine-learned potential, ±0.1 kcal/mol)

| conformer | shape | ΔE (kcal/mol) |
| --- | --- | --- |
| 1 | C1 on C2 axial; C3 on C2 equatorial; C5 on C6 equatorial; O8 on C7 equatorial; C10 on C11 axial | 0.00 |
| 2 | differs in other angles | 1.41 |